## Bond dissociation enthalpy by substituent, computed (isolated molecules, 298.15 K, ±1.9 kJ/mol)

| substituent | molecule | product | bond dissociation enthalpy (kJ/mol) |
| --- | --- | --- | --- |
| H | BrCc1ccccc1 | BrCc1[c]cccc1 + [H] | 473 |
| methylsulfinyl | CS(=O)c1cccc(CBr)c1 | CS(=O)c1[c]c(CBr)ccc1 + [H] | 473 |
| 4-methylphenyl | Cc1ccc(-c2cccc(CBr)c2)cc1 | Cc1ccc(-c2[c]c(CBr)ccc2)cc1 + [H] | 473 |
| cyano | N#Cc1cccc(CBr)c1 | N#Cc1[c]c(CBr)ccc1 + [H] | 481 |
| phosphonooxy | O=P(O)(O)Oc1cccc(CBr)c1 | O=P(O)(O)Oc1[c]c(CBr)ccc1 + [H] | 481 |
| hydroperoxy | OOc1cccc(CBr)c1 | OOc1[c]c(CBr)ccc1 + [H] | 481 |
| methylperoxy | COOc1cccc(CBr)c1 | COOc1[c]c(CBr)ccc1 + [H] | 480 |